Calculated geometry (isolated molecules, Å, at the energy minimum):

16
C4H10O2
H 1.405 0.249 1.943
C 0.112 0.871 -0.405
H 1.334 -1.516 1.775
H -0.629 -1.515 -1.050
H -1.041 -1.293 1.630
H 0.106 1.678 0.329
H -1.051 0.276 -2.143
H 2.265 -0.563 0.618
H -1.071 1.995 -1.817
O -1.045 -0.468 1.139
C -1.078 1.016 -1.341
H -2.015 0.907 -0.799
O 0.160 -1.560 -0.504
C 0.136 -0.444 0.361
C 1.367 -0.573 1.231
H 1.045 0.942 -0.965
SMILES: CCC(C)(O)O